**Calculated electron affinities of radicals (isolated molecules, 298.15 K, ±2 kJ/mol)**

radical: anion | electron affinity (kJ/mol)
- COP(=O)(OC)Oc1ccc(C[O])o1: COP(=O)(OC)Oc1ccc(C[O-])o1 | 226